## Conformers, computed (isolated molecules, atoms numbered as in the SMILES, hydrogens last, ±0.1 kcal/mol)

### CC(=O)C[C@H](CC(N)=O)N=O

{"conformer": "1", "shape": "C1-C2-C4-C5 106°; C2-C4-C5-C6 58°; C4-C5-C6-C7 63°; C5-C6-C7-N8 -101°; C6-C7-N8-H20 174°; hydrogen bond N8-H···O3 2.08 Å", "relative_energy_kcal_per_mol": 0.00}
{"conformer": "2", "shape": "C1-C2-C4-C5 -151°; C2-C4-C5-C6 -165°; C4-C5-C6-C7 -54°; C5-C6-C7-N8 -83°; C6-C7-N8-H20 4°", "relative_energy_kcal_per_mol": 0.13}
{"conformer": "3", "shape": "C1-C2-C4-C5 153°; C2-C4-C5-C6 -62°; C4-C5-C6-C7 -43°; C5-C6-C7-N8 -86°; C6-C7-N8-H20 170°", "relative_energy_kcal_per_mol": 0.31}
{"conformer": "4", "shape": "C1-C2-C4-C5 159°; C2-C4-C5-C6 -82°; C4-C5-C6-C7 51°; C5-C6-C7-N8 100°; C6-C7-N8-H20 -15°", "relative_energy_kcal_per_mol": 0.64}
{"conformer": "5", "shape": "C1-C2-C4-C5 -91°; C2-C4-C5-C6 -53°; C4-C5-C6-C7 82°; C5-C6-C7-N8 -157°; C6-C7-N8-H20 23°", "relative_energy_kcal_per_mol": 1.13}

### CC(=O)C[C@H](CCC(=O)O)N=O

{"conformer": "1", "shape": "C1-C2-C4-C5 -59°; C2-C4-C5-C6 -64°; C4-C5-C6-C7 172°; C5-C6-C7-C8 -70°; C6-C7-C8-O9 -4°", "relative_energy_kcal_per_mol": 0.00}
{"conformer": "2", "shape": "C1-C2-C4-C5 166°; C2-C4-C5-C6 -69°; C4-C5-C6-C7 -61°; C5-C6-C7-C8 87°; C6-C7-C8-O9 -1°", "relative_energy_kcal_per_mol": 0.31}
{"conformer": "3", "shape": "C1-C2-C4-C5 -171°; C2-C4-C5-C6 -176°; C4-C5-C6-C7 174°; C5-C6-C7-C8 -175°; C6-C7-C8-O9 4°", "relative_energy_kcal_per_mol": 0.68}
{"conformer": "4", "shape": "C1-C2-C4-C5 102°; C2-C4-C5-C6 54°; C4-C5-C6-C7 53°; C5-C6-C7-C8 62°; C6-C7-C8-O9 2°", "relative_energy_kcal_per_mol": 1.49}
{"conformer": "5", "shape": "C1-C2-C4-C5 -86°; C2-C4-C5-C6 -58°; C4-C5-C6-C7 -53°; C5-C6-C7-C8 -173°; C6-C7-C8-O9 -1°", "relative_energy_kcal_per_mol": 1.58}

### CC(=O)C[C@H](CCO)N=O

{"conformer": "1", "shape": "C1-C2-C4-C5 166°; C2-C4-C5-C6 -61°; C4-C5-C6-C7 -42°; C5-C6-C7-O8 73°; C6-C7-O8-H21 62°", "relative_energy_kcal_per_mol": 0.00}
{"conformer": "2", "shape": "C1-C2-C4-C5 161°; C2-C4-C5-C6 -63°; C4-C5-C6-C7 -49°; C5-C6-C7-O8 76°; C6-C7-O8-H21 173°", "relative_energy_kcal_per_mol": 0.63}
{"conformer": "3", "shape": "C1-C2-C4-C5 -56°; C2-C4-C5-C6 -63°; C4-C5-C6-C7 170°; C5-C6-C7-O8 -64°; C6-C7-O8-H21 176°", "relative_energy_kcal_per_mol": 1.08}
{"conformer": "4", "shape": "C1-C2-C4-C5 103°; C2-C4-C5-C6 55°; C4-C5-C6-C7 57°; C5-C6-C7-O8 54°; C6-C7-O8-H21 177°", "relative_energy_kcal_per_mol": 1.20}
{"conformer": "5", "shape": "C1-C2-C4-C5 172°; C2-C4-C5-C6 -74°; C4-C5-C6-C7 173°; C5-C6-C7-O8 -179°; C6-C7-O8-H21 -68°", "relative_energy_kcal_per_mol": 1.64}

### CC(=O)C[C@H](CF)N=O

{"conformer": "1", "shape": "C1-C2-C4-C5 -150°; C2-C4-C5-C6 -168°; C4-C5-C6-F7 -53°; C4-C5-N8-O9 -7°", "relative_energy_kcal_per_mol": 0.00}
{"conformer": "2", "shape": "C1-C2-C4-C5 169°; C2-C4-C5-C6 -72°; C4-C5-C6-F7 -55°; C4-C5-N8-O9 -4°", "relative_energy_kcal_per_mol": 0.38}
{"conformer": "3", "shape": "C1-C2-C4-C5 -95°; C2-C4-C5-C6 -73°; C4-C5-C6-F7 175°; C4-C5-N8-O9 -110°", "relative_energy_kcal_per_mol": 3.17}
{"conformer": "4", "shape": "C1-C2-C4-C5 180°; C2-C4-C5-C6 -77°; C4-C5-C6-F7 167°; C4-C5-N8-O9 -12°", "relative_energy_kcal_per_mol": 3.27}